Distorted molecules, calculated positions (Å) and forces (eV/Å, ±0.009). Atoms in the order of the SMILES, hydrogens last

C[S@@](=O)[C@@H]1CC[C@@H]1c1ccccc1

Energy above the relaxed shape: 0.484 eV

atom x y z Fx Fy Fz
C1 -1.317 -0.171 -3.331 -1.408 0.659 2.159
S2 -0.162 -0.051 -1.945 -0.023 -0.548 -0.129
O3 0.504 1.257 -2.079 0.279 0.645 -0.063
C4 -1.388 0.073 -0.630 -1.944 -0.995 -1.463
C5 -2.054 1.471 -0.507 1.453 1.300 -2.096
C6 -1.054 1.761 0.624 -0.712 0.472 0.950
C7 -0.834 0.254 0.757 1.330 -0.587 1.691
C8 0.540 -0.339 1.155 -2.926 -0.421 0.022
C9 1.710 0.196 0.737 0.689 2.681 -1.431
C10 2.917 -0.364 1.073 2.053 1.246 -1.040
C11 2.973 -1.504 1.820 -0.818 -0.790 0.276
C12 1.788 -2.108 2.221 -1.158 -0.266 0.475
C13 0.544 -1.513 1.899 1.401 -0.643 0.440
H14 -2.000 0.702 -3.286 0.378 -0.508 -0.080
H15 -0.747 -0.144 -4.199 0.961 -0.106 -1.512
H16 -1.871 -1.097 -3.195 -0.026 -0.068 -0.285
H17 -2.089 -0.801 -0.813 0.856 0.792 0.299
H18 -3.071 1.446 -0.191 -0.680 -0.152 0.169
H19 -1.929 2.163 -1.425 -0.351 -1.138 1.383
H20 -0.185 2.290 0.288 0.404 0.152 -0.364
H21 -1.457 2.286 1.502 0.168 -0.247 -0.182
H22 -1.582 -0.148 1.460 0.253 0.087 -0.191
H23 1.690 1.147 0.124 0.084 -1.320 0.723
H24 3.859 0.125 0.687 -1.151 -0.662 0.600
H25 3.880 -1.975 2.076 0.985 -0.270 0.188
H26 1.807 -3.034 2.823 0.011 0.638 -0.443
H27 -0.365 -1.971 2.260 -0.114 0.049 -0.099

Bond to hydrogen, length, relaxed length, force on H away from its neighbour:
C1–H14 1.109 1.088 -0.636
C1–H15 1.039 1.087 1.788
C1–H16 1.088 1.089 0.036
C4–H17 1.135 1.091 -1.187
C5–H18 1.065 1.089 0.703
C5–H19 1.156 1.087 -1.817
C6–H20 1.071 1.086 0.517
C6–H21 1.100 1.087 -0.325
C7–H22 1.102 1.093 -0.325
C9–H23 1.132 1.081 -1.502
C10–H24 1.129 1.080 -1.452
C11–H25 1.054 1.082 1.014
C12–H26 1.105 1.080 -0.776
C13–H27 1.080 1.083 0.042

C=C/C=C(/C(=O)CC#N)c1ccc(OC)cc1

Energy above the relaxed shape: 0.166 eV

atom x y z Fx Fy Fz
C1 -1.208 1.810 -3.911 0.027 -0.031 0.017
C2 -0.940 1.265 -2.716 -0.096 0.113 -0.069
C3 -1.565 1.737 -1.500 -1.604 1.919 -0.191
C4 -1.344 1.224 -0.271 -0.091 0.119 -0.024
C5 -2.087 1.834 0.868 -0.024 0.029 0.004
O6 -2.968 2.652 0.724 0.006 -0.014 0.030
C7 -1.705 1.387 2.285 -0.013 -0.010 0.010
C8 -0.423 1.961 2.682 0.042 0.021 0.009
N9 0.592 2.434 2.973 -0.034 -0.016 -0.010
C10 -0.427 0.080 -0.031 0.011 -0.022 -0.013
C11 0.915 0.274 0.279 -0.011 0.020 -0.009
C12 1.771 -0.802 0.502 0.010 -0.022 0.008
C13 1.278 -2.101 0.412 0.039 0.019 0.006
O14 2.022 -3.219 0.608 -0.009 0.001 0.010
C15 3.382 -3.032 0.953 0.002 0.004 -0.017
C16 -0.066 -2.313 0.099 -0.016 -0.016 -0.005
C17 -0.904 -1.234 -0.118 -0.018 0.004 -0.001
H18 -1.905 2.632 -4.006 0.000 0.002 0.009
H19 -0.737 1.446 -4.812 -0.002 0.004 0.001
H20 -0.241 0.443 -2.636 0.012 -0.015 0.014
H21 -2.332 2.647 -1.586 1.767 -2.106 0.224
H22 -2.481 1.735 2.963 0.002 0.000 -0.006
H23 -1.627 0.301 2.335 0.000 0.000 -0.002
H24 1.305 1.279 0.358 0.001 0.012 -0.002
H25 2.804 -0.610 0.745 -0.009 -0.003 -0.004
H26 3.799 -4.025 1.075 -0.002 -0.017 0.003
H27 3.920 -2.506 0.164 0.000 0.004 -0.003
H28 3.478 -2.479 1.889 -0.001 0.009 0.010
H29 -0.428 -3.328 0.028 -0.003 -0.007 0.001
H30 -1.944 -1.407 -0.366 0.012 0.003 -0.002

Bond to hydrogen, length, relaxed length, force on H away from its neighbour:
C1–H18 1.082 1.082 0.001
C1–H19 1.080 1.080 -0.003
C2–H20 1.082 1.082 0.020
C3–H21 1.193 1.084 -2.758
C7–H22 1.088 1.088 -0.005
C7–H23 1.090 1.090 0.000
C11–H24 1.081 1.081 0.011
C12–H25 1.078 1.078 -0.010
C15–H26 1.084 1.084 0.015
C15–H27 1.090 1.090 0.004
C15–H28 1.091 1.091 0.013
C16–H29 1.080 1.080 0.008
C17–H30 1.083 1.083 -0.012

CSCC(=O)NC[S@@](C)=O

Energy above the relaxed shape: 0.497 eV

atom x y z Fx Fy Fz
C1 -0.586 1.744 2.218 -0.010 -0.013 -0.019
S2 1.075 1.482 1.573 0.015 -0.001 0.013
C3 1.180 -0.319 1.722 0.037 0.022 -0.030
C4 0.241 -0.983 0.747 0.010 -0.001 0.000
O5 -0.927 -1.200 1.024 0.041 -0.015 -0.015
N6 0.787 -1.305 -0.461 0.022 -0.098 0.209
C7 -0.038 -1.731 -1.548 0.437 0.309 -0.349
S8 -0.025 -0.400 -2.843 -8.915 -2.878 0.769
C9 -0.963 0.805 -1.836 0.658 -0.013 -0.196
O10 1.268 0.020 -2.995 7.729 2.587 -0.417
H11 -0.650 1.408 3.250 0.003 -0.002 0.011
H12 -0.762 2.816 2.177 -0.007 0.013 -0.002
H13 -1.326 1.222 1.617 0.007 0.005 0.006
H14 2.221 -0.578 1.526 -0.021 0.006 0.005
H15 0.915 -0.623 2.731 -0.008 -0.004 0.022
H16 1.686 -0.921 -0.709 0.021 -0.017 0.081
H17 -1.032 -1.970 -1.178 -0.040 0.180 -0.139
H18 0.395 -2.589 -2.059 0.025 -0.087 0.059
H19 -1.932 0.428 -1.512 0.118 -0.191 -0.124
H20 -1.086 1.676 -2.472 -0.024 0.078 0.025
H21 -0.328 1.054 -0.986 -0.098 0.120 0.093

Bond to hydrogen, length, relaxed length, force on H away from its neighbour:
C1–H11 1.087 1.087 0.011
C1–H12 1.087 1.087 0.014
C1–H13 1.087 1.087 -0.010
C3–H14 1.090 1.090 -0.022
C3–H15 1.087 1.087 0.023
N6–H16 1.009 1.009 -0.008
C7–H17 1.087 1.087 -0.050
C7–H18 1.088 1.088 0.051
C9–H19 1.089 1.089 -0.076
C9–H20 1.085 1.085 0.051
C9–H21 1.090 1.090 0.043